Relaxed molecules: computed positions (Å); atoms in the order of the SMILES, hydrogens last

CP(C)N(C(N)=O)C(=O)O:

atom  x (Å)   y (Å)   z (Å)
C1    1.596   1.212   -0.991
P2    0.677   -0.348  -0.807
C3    1.778   -1.325  0.264
N4    -0.651  0.089   0.266
C5    -1.968  -0.211  -0.121
N6    -2.127  -0.846  -1.296
O7    -2.946  0.077   0.569
C8    -0.384  0.740   1.517
O9    0.750   0.979   1.838
O10   -1.422  1.049   2.260
H11   0.952   1.956   -1.457
H12   1.977   1.587   -0.046
H13   2.422   1.009   -1.675
H14   2.624   -1.630  -0.353
H15   1.258   -2.226  0.586
H16   2.125   -0.764  1.126
H17   -3.071  -1.034  -1.573
H18   -1.346  -1.063  -1.889
H19   -2.243  0.751   1.783

Angles: C1–P2–C3 102°, C1–P2–N4 103°, C3–P2–N4 103°, P2–N4–C5 119°, P2–N4–C8 120°, C5–N4–C8 121°, N4–C5–N6 117°, N4–C5–O7 123°, N6–C5–O7 120°, N4–C8–O9 120°, N4–C8–O10 117°, O9–C8–O10 123°

COCCC(=S)Oc1ccccc1:

atom  x (Å)   y (Å)   z (Å)
C1    2.878   0.253   2.516
O2    1.775   0.786   1.820
C3    0.705   1.075   2.690
C4    -0.457  1.569   1.851
C5    -0.891  0.508   0.877
S6    -1.582  -0.901  1.301
O7    -0.607  0.893   -0.377
C8    -0.824  -0.012  -1.418
C9    0.176   -0.918  -1.728
C10   -0.009  -1.767  -2.811
C11   -1.177  -1.698  -3.566
C12   -2.164  -0.775  -3.237
C13   -1.990  0.080   -2.154
H14   3.258   0.963   3.256
H15   2.609   -0.677  3.026
H16   3.654   0.050   1.784
H17   0.998   1.845   3.413
H18   0.407   0.175   3.239
H19   -1.291  1.805   2.509
H20   -0.162  2.462   1.301
H21   1.069   -0.953  -1.121
H22   0.758   -2.484  -3.067
H23   -1.316  -2.360  -4.408
H24   -3.071  -0.719  -3.823
H25   -2.745  0.802   -1.876

Angles: C1–O2–C3 112°, O2–C3–C4 108°, C3–C4–C5 110°, C4–C5–S6 124°, C4–C5–O7 110°, S6–C5–O7 126°, C5–O7–C8 119°, O7–C8–C9 119°, O7–C8–C13 119°, C9–C8–C13 122°, C8–C9–C10 119°, C9–C10–C11 120°, C10–C11–C12 120°, C11–C12–C13 120°, C8–C13–C12 119°

CO/C(CCC(=O)O)=N\COC(C)=O:

atom  x (Å)   y (Å)   z (Å)
C1    -0.393  -2.719  2.377
O2    0.265   -2.108  1.272
C3    -0.416  -1.218  0.506
C4    -1.881  -0.986  0.754
C5    -2.342  0.270   0.031
C6    -1.559  1.453   0.545
O7    -1.196  1.574   1.687
O8    -1.326  2.374   -0.400
N9    0.179   -0.575  -0.405
C10   1.594   -0.739  -0.547
O11   2.045   0.079   -1.629
C12   2.031   1.404   -1.389
C13   2.372   2.172   -2.630
O14   1.770   1.891   -0.319
H15   -1.303  -3.229  2.067
H16   -0.622  -1.985  3.148
H17   0.310   -3.446  2.769
H18   -2.458  -1.854  0.429
H19   -2.050  -0.861  1.822
H20   -3.399  0.450   0.236
H21   -2.203  0.189   -1.042
H22   -0.730  3.021   0.000
H23   2.115   -0.453  0.366
H24   1.868   -1.752  -0.833
H25   3.252   1.748   -3.106
H26   2.537   3.214   -2.378
H27   1.543   2.091   -3.330

Angles: C1–O2–C3 119°, O2–C3–C4 120°, O2–C3–N9 120°, C4–C3–N9 120°, C3–C4–C5 110°, C4–C5–C6 109°, C5–C6–O7 124°, C5–C6–O8 113°, O7–C6–O8 123°, C3–N9–C10 119°, N9–C10–O11 109°, C10–O11–C12 115°, O11–C12–C13 111°, O11–C12–O14 124°, C13–C12–O14 125°

N#CC(=S)CF:

atom  x (Å)   y (Å)   z (Å)
N1    -2.084  -1.006  1.282
C2    -1.229  -0.779  0.533
C3    -0.176  -0.488  -0.400
S4    -0.015  -1.325  -1.774
C5    0.712   0.678   -0.045
F6    0.851   0.781   1.318
H7    1.689   0.544   -0.501
H8    0.252   1.596   -0.415

Angles: N1–C2–C3 179°, C2–C3–S4 121°, C2–C3–C5 116°, S4–C3–C5 123°, C3–C5–F6 111°

CNC(=O)[C@@H](N)CCl:

atom  x (Å)   y (Å)   z (Å)
C1    -2.231  -1.574  -0.033
N2    -0.887  -1.072  0.126
C3    -0.627  0.240   0.248
O4    -1.476  1.119   0.244
C5    0.851   0.588   0.456
N6    1.729   -0.546  0.202
C7    1.181   1.851   -0.326
Cl8   1.215   1.509   -2.081
H9    -2.478  -1.732  -1.083
H10   -2.921  -0.843  0.377
H11   -2.338  -2.514  0.503
H12   -0.089  -1.684  0.157
H13   0.932   0.849   1.515
H14   1.959   -0.580  -0.785
H15   2.596   -0.446  0.708
H16   0.418   2.604   -0.164
H17   2.165   2.229   -0.063

Angles: C1–N2–C3 122°, N2–C3–O4 125°, N2–C3–C5 115°, O4–C3–C5 120°, C3–C5–N6 112°, C3–C5–C7 109°, N6–C5–C7 115°, C5–C7–Cl8 110°

CC(=O)C[C@@H](O)/C=C/[N+](=O)[O-]:

atom  x (Å)   y (Å)   z (Å)
C1    -2.738  1.671   -1.271
C2    -2.021  0.425   -0.837
O3    -2.510  -0.679  -0.974
C4    -0.649  0.606   -0.224
C5    -0.097  -0.692  0.361
O6    0.072   -1.670  -0.637
C7    1.213   -0.440  1.025
C8    2.330   -1.060  0.672
N9    3.579   -0.758  1.357
O10   3.581   0.073   2.255
O11   4.562   -1.377  0.972
H12   -3.674  1.412   -1.756
H13   -2.109  2.243   -1.952
H14   -2.932  2.302   -0.404
H15   0.026   0.971   -1.002
H16   -0.703  1.388   0.538
H17   -0.800  -1.048  1.125
H18   -0.812  -1.849  -0.978
H19   1.249   0.288   1.825
H20   2.435   -1.804  -0.097

Angles: C1–C2–O3 122°, C1–C2–C4 117°, O3–C2–C4 121°, C2–C4–C5 112°, C4–C5–O6 111°, C4–C5–C7 110°, O6–C5–C7 109°, C5–C7–C8 123°, C7–C8–N9 120°, C8–N9–O10 119°, C8–N9–O11 116°, O10–N9–O11 125°